## Calculated bond lengths and angles (isolated molecules, atoms numbered as in the SMILES, hydrogens last)

### O=S(=O)(C1CC1)[C@H]1C[C@H]2CSc3nnccc3C[C@@H]2CCN1

bond	length (Å)
O1=S2	1.439
S2=O3	1.440
S2-C4	1.751
C4-C5	1.505
C5-C6	1.494
S2-C7	1.822
C7-C8	1.522
C8-C9	1.536
C9-C10	1.525
C10-S11	1.808
S11-C12	1.763
C12:N13	1.337
N13:N14	1.326
N14:C15	1.329
C15:C16	1.389
C16:C17	1.383
C17-C18	1.510
C18-C19	1.535
C19-C20	1.529
C20-C21	1.522
C21-N22	1.467
C6-C4	1.506
N22-C7	1.436
C19-C9	1.537
C17:C12	1.411

angle	value (degrees)
O1-S2-O3	119.4
O1-S2-C4	108.3
O1-S2-C7	105.6
O3-S2-C4	107.9
O3-S2-C7	109.4
C4-S2-C7	105.3
S2-C4-C5	118.9
S2-C4-C6	116.0
C5-C4-C6	59.5
C4-C5-C6	60.3
C5-C6-C4	60.2
S2-C7-C8	110.9
S2-C7-N22	109.5
C8-C7-N22	113.8

### O=S(=O)(C1CC1)[C@H]1C[C@@H]2CSc3nnccc3C[C@H]2CCN1

bond	length (Å)
O1=S2	1.440
S2=O3	1.437
S2-C4	1.747
C4-C5	1.505
C5-C6	1.496
S2-C7	1.800
C7-C8	1.534
C8-C9	1.532
C9-C10	1.526
C10-S11	1.809
S11-C12	1.762
C12:N13	1.338
N13:N14	1.326
N14:C15	1.329
C15:C16	1.389
C16:C17	1.383
C17-C18	1.510
C18-C19	1.536
C19-C20	1.530
C20-C21	1.526
C21-N22	1.463
C6-C4	1.503
N22-C7	1.449
C19-C9	1.537
C17:C12	1.411

angle	value (degrees)
O1-S2-O3	119.6
O1-S2-C4	108.8
O1-S2-C7	107.1
O3-S2-C4	108.1
O3-S2-C7	108.3
C4-S2-C7	103.8
S2-C4-C5	116.1
S2-C4-C6	118.1
C5-C4-C6	59.7
C4-C5-C6	60.1
C5-C6-C4	60.2
S2-C7-C8	109.5
S2-C7-N22	106.0
C8-C7-N22	118.1

### O=S(=O)([C@H]1CS[C@H]2CCC[C@@H]12)[C@H]1C[C@H]1F

bond	length (Å)
O1=S2	1.433
S2=O3	1.435
S2-C4	1.787
C4-C5	1.521
C5-S6	1.814
S6-C7	1.835
C7-C8	1.526
C8-C9	1.524
C9-C10	1.534
C10-C11	1.553
S2-C12	1.764
C12-C13	1.519
C13-C14	1.477
C14-F15	1.362
C11-C4	1.530
C14-C12	1.499
C11-C7	1.551

angle	value (degrees)
O1-S2-O3	119.6
O1-S2-C4	107.0
O1-S2-C12	108.8
O3-S2-C4	109.9
O3-S2-C12	106.5
C4-S2-C12	103.9
S2-C4-C5	110.4
S2-C4-C11	116.7
C5-C4-C11	107.3
C4-C5-S6	103.2
C5-S6-C7	94.7
S6-C7-C8	112.0
S6-C7-C11	107.0
C8-C7-C11	104.9

### O=S(=O)([C@H]1CS[C@@H]2CCC[C@H]21)[C@H]1C[C@H]1F

bond	length (Å)
O1=S2	1.433
S2=O3	1.436
S2-C4	1.785
C4-C5	1.558
C5-S6	1.827
S6-C7	1.800
C7-C8	1.519
C8-C9	1.558
C9-C10	1.553
C10-C11	1.527
S2-C12	1.765
C12-C13	1.520
C13-C14	1.477
C14-F15	1.362
C11-C4	1.531
C14-C12	1.500
C11-C7	1.520

angle	value (degrees)
O1-S2-O3	119.8
O1-S2-C4	107.4
O1-S2-C12	108.1
O3-S2-C4	109.2
O3-S2-C12	107.0
C4-S2-C12	104.4
S2-C4-C5	107.5
S2-C4-C11	115.3
C5-C4-C11	107.5
C4-C5-S6	108.7
C5-S6-C7	89.5
S6-C7-C8	121.1
S6-C7-C11	103.8
C8-C7-C11	102.6

### O=S(=O)([C@H]1C[C@H]2C[C@H]2CCS1)[C@H]1CS[C@H]2CCN[C@H]12

bond	length (Å)
O1=S2	1.439
S2=O3	1.438
S2-C4	1.795
C4-C5	1.545
C5-C6	1.505
C6-C7	1.506
C7-C8	1.504
C8-C9	1.505
C9-C10	1.531
C10-S11	1.815
S2-C12	1.787
C12-C13	1.544
C13-S14	1.850
S14-C15	1.802
C15-C16	1.519
C16-C17	1.567
C17-N18	1.490
N18-C19	1.456
S11-C4	1.802
C19-C12	1.512
C8-C6	1.505
C19-C15	1.518

angle	value (degrees)
O1-S2-O3	119.2
O1-S2-C4	108.5
O1-S2-C12	107.5
O3-S2-C4	107.4
O3-S2-C12	108.1
C4-S2-C12	105.2
S2-C4-C5	107.1
S2-C4-S11	112.3
C5-C4-S11	117.6
C4-C5-C6	113.2
C5-C6-C7	119.2
C5-C6-C8	118.5
C7-C6-C8	59.9
C6-C7-C8	60.0

### O=S(=O)([C@H]1CC[C@H]1O)[C@@H]1C[C@@H]2COCN[C@H]2CO1

bond	length (Å)
O1=S2	1.431
S2=O3	1.445
S2-C4	1.765
C4-C5	1.547
C5-C6	1.545
C6-C7	1.546
C7-O8	1.402
S2-C9	1.803
C9-C10	1.519
C10-C11	1.523
C11-C12	1.520
C12-O13	1.418
O13-C14	1.420
C14-N15	1.442
N15-C16	1.457
C16-C17	1.514
C17-O18	1.425
C7-C4	1.564
O18-C9	1.408
C16-C11	1.527

angle	value (degrees)
O1-S2-O3	119.1
O1-S2-C4	108.0
O1-S2-C9	108.0
O3-S2-C4	108.3
O3-S2-C9	107.0
C4-S2-C9	105.8
S2-C4-C5	112.7
S2-C4-C7	121.2
C5-C4-C7	89.4
C4-C5-C6	88.3
C5-C6-C7	90.2
C6-C7-O8	115.0
C6-C7-C4	87.7
O8-C7-C4	117.2